Computed electron affinities of radicals (gas phase, 298.15 K, ±3 kJ/mol)

{"radical": "CSC(C)(C)[CH]C#N", "anion": "CSC(C)(C)[CH-]C#N", "electron_affinity_kj_per_mol": 183}
{"radical": "CC[CH]S(=O)(=O)NCCc1ccccc1", "anion": "CC[CH-]S(=O)(=O)NCCc1ccccc1", "electron_affinity_kj_per_mol": 190}
{"radical": "CCCS(=O)(=O)[N]CCc1ccccc1", "anion": "CCCS(=O)(=O)[N-]CCc1ccccc1", "electron_affinity_kj_per_mol": 294}
{"radical": "[CH2]C(=O)Oc1cccc2ccc(SC)cc12", "anion": "[CH2-]C(=O)Oc1cccc2ccc(SC)cc12", "electron_affinity_kj_per_mol": 222}